Vibrations, calculated (isolated molecules, harmonic):

**C[Si](C)(C)CO/C=C\[C@@H]1CO1, C8H16O2Si**

Vibrational wavenumbers, cm⁻¹: 14, 37, 50, 63, 89, 125, 138, 154, 158, 185, 187, 206, 228, 275, 282, 317, 387, 558, 608, 654, 679, 684, 706, 719, 735, 755, 782, 824, 834, 850, 868, 887, 888, 932, 960, 996, 1098, 1122, 1157, 1171, 1203, 1241, 1267, 1281, 1289, 1290, 1296, 1314, 1368, 1457, 1461, 1461, 1466, 1469, 1471, 1478, 1485, 1529, 1719, 2987, 3028, 3029, 3030, 3035, 3105, 3110, 3111, 3112, 3112, 3117, 3118, 3162, 3166, 3199, 3207
Zero-point energy: 140.9 kcal/mol
Entropy at 298.15 K (vibrations below 60 cm^-1 counted as 60): 521.1 J/(mol K)
Rotational constants (GHz): 1.968, 0.362, 0.347

**C[Si](C)(C)CO/C=C/CC#N, C8H15NOSi**

Vibrational wavenumbers, cm⁻¹: 30, 42, 62, 82, 118, 139, 156, 156, 161, 178, 191, 205, 233, 258, 301, 320, 347, 360, 532, 622, 680, 691, 692, 703, 722, 729, 782, 795, 834, 868, 879, 887, 892, 958, 982, 982, 1066, 1232, 1239, 1243, 1290, 1290, 1297, 1300, 1314, 1354, 1387, 1457, 1461, 1462, 1467, 1471, 1478, 1482, 1484, 1714, 2301, 2984, 3028, 3030, 3030, 3030, 3046, 3080, 3110, 3111, 3112, 3113, 3118, 3120, 3196, 3210
Zero-point energy: 133.9 kcal/mol
Entropy at 298.15 K (vibrations below 60 cm^-1 counted as 60): 517.8 J/(mol K)
Rotational constants (GHz): 2.247, 0.332, 0.319

**C[Si](C)(C)CO/C=C/CCO, C8H18O2Si**

Vibrational wavenumbers, cm⁻¹: 25, 38, 61, 73, 91, 132, 138, 154, 158, 169, 186, 191, 231, 243, 286, 305, 312, 331, 378, 520, 594, 643, 679, 692, 700, 722, 726, 792, 815, 833, 842, 867, 886, 892, 909, 969, 978, 1044, 1091, 1134, 1194, 1208, 1239, 1256, 1289, 1290, 1296, 1307, 1322, 1364, 1380, 1391, 1420, 1457, 1461, 1461, 1467, 1471, 1478, 1478, 1482, 1513, 1702, 2981, 3018, 3026, 3028, 3030, 3030, 3032, 3081, 3103, 3110, 3111, 3112, 3113, 3118, 3120, 3183, 3186, 3842
Zero-point energy: 155.8 kcal/mol
Entropy at 298.15 K (vibrations below 60 cm^-1 counted as 60): 533.7 J/(mol K)
Rotational constants (GHz): 1.848, 0.323, 0.307

**C[Si](C)(C)CO/C=C/N, C6H15NOSi**

Vibrational wavenumbers, cm⁻¹: 44, 57, 76, 137, 150, 155, 157, 164, 186, 196, 226, 250, 271, 303, 328, 371, 598, 650, 678, 693, 699, 722, 725, 777, 793, 811, 833, 867, 888, 891, 923, 974, 1091, 1193, 1237, 1256, 1288, 1288, 1295, 1319, 1339, 1377, 1457, 1461, 1462, 1467, 1471, 1479, 1484, 1653, 1726, 2972, 3014, 3028, 3030, 3030, 3110, 3111, 3112, 3113, 3119, 3120, 3187, 3215, 3520, 3615
Zero-point energy: 127.6 kcal/mol
Entropy at 298.15 K (vibrations below 60 cm^-1 counted as 60): 481.3 J/(mol K)
Rotational constants (GHz): 2.658, 0.555, 0.539

**C[Si](C)(C)CO/C=C\Oc1ccccc1, C12H18O2Si**

Vibrational wavenumbers, cm⁻¹: 14, 37, 47, 56, 65, 95, 136, 144, 158, 169, 175, 187, 199, 211, 229, 251, 307, 338, 408, 418, 484, 505, 589, 619, 625, 679, 684, 694, 702, 714, 720, 747, 762, 781, 796, 823, 825, 839, 867, 876, 886, 887, 908, 979, 995, 1001, 1019, 1043, 1090, 1097, 1166, 1169, 1185, 1237, 1238, 1288, 1290, 1296, 1300, 1318, 1329, 1352, 1410, 1455, 1458, 1461, 1466, 1471, 1477, 1480, 1490, 1529, 1640, 1648, 1719, 2983, 3026, 3027, 3028, 3031, 3108, 3109, 3111, 3111, 3113, 3117, 3168, 3180, 3188, 3203, 3208, 3212, 3226
Zero-point energy: 170.0 kcal/mol
Entropy at 298.15 K (vibrations below 60 cm^-1 counted as 60): 568.0 J/(mol K)
Rotational constants (GHz): 0.747, 0.371, 0.299

**C[Si](C)(C)CO/C=C/c1ccco1, C10H16O2Si**

Vibrational wavenumbers, cm⁻¹: 31, 34, 56, 83, 105, 120, 140, 149, 156, 160, 190, 195, 240, 244, 293, 295, 358, 439, 516, 604, 626, 679, 681, 693, 699, 722, 722, 735, 782, 792, 822, 824, 840, 868, 871, 887, 892, 899, 947, 961, 978, 1029, 1102, 1182, 1195, 1240, 1251, 1289, 1290, 1292, 1296, 1308, 1317, 1358, 1425, 1457, 1461, 1462, 1467, 1471, 1478, 1482, 1540, 1610, 1707, 2984, 3028, 3029, 3030, 3030, 3110, 3111, 3112, 3112, 3118, 3119, 3212, 3217, 3257, 3268, 3294
Zero-point energy: 148.8 kcal/mol
Entropy at 298.15 K (vibrations below 60 cm^-1 counted as 60): 533.7 J/(mol K)
Rotational constants (GHz): 2.094, 0.225, 0.218